Computed bond dissociation enthalpies (isolated molecules, 298.15 K, some bonds left out, ±2 kJ/mol)

**CN(C)CC(=O)CO**

bond	radicals formed	bond dissociation enthalpy (kJ/mol)
C-N	methyl radical, [CH3] + C[N]CC(=O)CO	328.5
C-N	C[N]C + [CH2]C(=O)CO	305.8
C-C	[CH2]N(C)C + O=[C]CO	325.3
C-C	CN(C)C[C]=O + [CH2]O	339.7
C-O	[CH2]C(=O)CN(C)C + hydroxyl radical, [OH]	374.9
C-H	[CH2]N(C)CC(=O)CO + hydrogen atom, [H]	390.9
C-H	CN(C)[CH]C(=O)CO + hydrogen atom, [H]	324.0
C-H	CN(C)CC(=O)[CH]O + hydrogen atom, [H]	333.4
O-H	CN(C)CC(=O)C[O] + hydrogen atom, [H]	453.4

**C=C(COC=CCC)Cc1ccccc1**

bond	radicals formed	bond dissociation enthalpy (kJ/mol)
C-C	C=[C]Cc1ccccc1 + [CH2]OC=CCC	408.7
C-O	[CH2]C(=C)Cc1ccccc1 + CCC=C[O]	208.6
C-O	C=C(C[O])Cc1ccccc1 + [CH]=CCC	421.0
C-C	[CH]=COCC(=C)Cc1ccccc1 + ethyl radical, [CH2]C	422.0
C-C	[CH2]C=COCC(=C)Cc1ccccc1 + methyl radical, [CH3]	307.5
C-C	C=[C]COC=CCC + benzyl radical, [CH2]c1ccccc1	374.2
C-C	[CH2]C(=C)COC=CCC + phenyl radical, [c]1ccccc1	380.6
C-H	[CH]=C(COC=CCC)Cc1ccccc1 + hydrogen atom, [H]	469.9
C-H	C=C([CH]OC=CCC)Cc1ccccc1 + hydrogen atom, [H]	354.3
C-H	C=C(CO[C]=CCC)Cc1ccccc1 + hydrogen atom, [H]	457.2
C-H	C=C(COC=[C]CC)Cc1ccccc1 + hydrogen atom, [H]	458.5
C-H	C=C(COC=C[CH]C)Cc1ccccc1 + hydrogen atom, [H]	354.2
C-H	[CH2]CC=COCC(=C)Cc1ccccc1 + hydrogen atom, [H]	424.7
C-H	C=C([CH]c1ccccc1)COC=CCC + hydrogen atom, [H]	352.5
C-H	C=C(COC=CCC)Cc1[c]cccc1 + hydrogen atom, [H]	473.4
C-H	C=C(COC=CCC)Cc1c[c]ccc1 + hydrogen atom, [H]	470.6
C-H	C=C(COC=CCC)Cc1cc[c]cc1 + hydrogen atom, [H]	472.0

**CC(=O)Nc1nccc(C#N)n1**

bond	radicals formed	bond dissociation enthalpy (kJ/mol)
C-C	methyl radical, [CH3] + N#Cc1ccnc(N[C]=O)n1	373.6
C-N	acetyl radical, C[C]=O + N#Cc1ccnc([NH])n1	389.1
C-N	CC([NH])=O + N#Cc1ccn[c]n1	475.6
C-C	CC(=O)Nc1n[c]ccn1 + [C]#N	516.8
C-H	[CH2]C(=O)Nc1nccc(C#N)n1 + hydrogen atom, [H]	410.2
N-H	CC(=O)[N]c1nccc(C#N)n1 + hydrogen atom, [H]	454.1
C-H	CC(=O)Nc1n[c]cc(C#N)n1 + hydrogen atom, [H]	450.5
C-H	CC(=O)Nc1nc[c]c(C#N)n1 + hydrogen atom, [H]	491.1

**CN1CC(C(C)(C)C)CC1=O**

bond	radicals formed	bond dissociation enthalpy (kJ/mol)
C-N	methyl radical, [CH3] + CC(C)(C)C1C[N]C(=O)C1	392.7
C-C	CN1C[CH]CC1=O + tert-butyl radical, C[C](C)C	350.9
C-C	C[C](C)C1CC(=O)N(C)C1 + methyl radical, [CH3]	363.1
C-H	[CH2]N1CC(C(C)(C)C)CC1=O + hydrogen atom, [H]	389.1
C-H	CN1[CH]C(C(C)(C)C)CC1=O + hydrogen atom, [H]	383.0
C-H	CN1C[C](C(C)(C)C)CC1=O + hydrogen atom, [H]	400.4
C-H	[CH2]C(C)(C)C1CC(=O)N(C)C1 + hydrogen atom, [H]	427.9
C-H	CN1CC(C(C)(C)C)[CH]C1=O + hydrogen atom, [H]	395.5

**CSc1ccc2ccc(OC(C)=O)cc2n1**

bond	radicals formed	bond dissociation enthalpy (kJ/mol)
C-S	methyl radical, [CH3] + CC(=O)Oc1ccc2ccc([S])nc2c1	315.4
C-S	C[S] + CC(=O)Oc1ccc2cc[c]nc2c1	354.8
C-O	CSc1ccc2cc[c]cc2n1 + CC([O])=O	418.6
C-O	CSc1ccc2ccc([O])cc2n1 + acetyl radical, C[C]=O	316.2
C-C	CSc1ccc2ccc(O[C]=O)cc2n1 + methyl radical, [CH3]	389.5
C-H	[CH2]Sc1ccc2ccc(OC(C)=O)cc2n1 + hydrogen atom, [H]	396.1
C-H	CSc1[c]cc2ccc(OC(C)=O)cc2n1 + hydrogen atom, [H]	476.0
C-H	CSc1c[c]c2ccc(OC(C)=O)cc2n1 + hydrogen atom, [H]	471.1
C-H	CSc1ccc2[c]cc(OC(C)=O)cc2n1 + hydrogen atom, [H]	473.5
C-H	CSc1ccc2c[c]c(OC(C)=O)cc2n1 + hydrogen atom, [H]	478.2
C-H	[CH2]C(=O)Oc1ccc2ccc(SC)nc2c1 + hydrogen atom, [H]	412.2
C-H	CSc1ccc2ccc(OC(C)=O)[c]c2n1 + hydrogen atom, [H]	489.3

**CC(=O)C(N)C(=O)OCCl**

bond	radicals formed	bond dissociation enthalpy (kJ/mol)
C-C	methyl radical, [CH3] + NC([C]=O)C(=O)OCCl	366.8
C-C	acetyl radical, C[C]=O + N[CH]C(=O)OCCl	265.6
C-N	CC(=O)[CH]C(=O)OCCl + amino radical, [NH2]	331.4
C-O	CC(=O)C(N)[C]=O + [O]CCl	405.6
C-Cl	[CH2]OC(=O)C(N)C(C)=O + chlorine atom, [Cl]	347.1
C-H	[CH2]C(=O)C(N)C(=O)OCCl + hydrogen atom, [H]	403.7
C-H	CC(=O)[C](N)C(=O)OCCl + hydrogen atom, [H]	296.2
N-H	CC(=O)C([NH])C(=O)OCCl + hydrogen atom, [H]	425.6
C-H	CC(=O)C(N)C(=O)O[CH]Cl + hydrogen atom, [H]	415.8